# Vibrations of CC(C)[C@H](C[C@]12CCC[C@H]1N[C@@H]([Si](C)(C)C)C2)c1cnco1, C18H32N2OSi, computed (isolated molecules, harmonic)

Vibrational wavenumbers, cm⁻¹: 16, 28, 38, 48, 56, 77, 86, 91, 104, 115, 142, 145, 160, 162, 172, 176, 190, 204, 213, 222, 230, 243, 268, 276, 317, 336, 356, 373, 391, 408, 432, 462, 494, 534, 576, 625, 633, 650, 657, 677, 696, 699, 703, 723, 736, 761, 766, 788, 838, 840, 845, 854, 862, 864, 871, 882, 901, 915, 925, 931, 932, 935, 947, 959, 975, 980, 997, 1018, 1037, 1050, 1065, 1088, 1105, 1114, 1122, 1137, 1143, 1146, 1165, 1186, 1200, 1208, 1230, 1241, 1251, 1256, 1266, 1284, 1286, 1287, 1292, 1293, 1295, 1314, 1323, 1333, 1343, 1353, 1356, 1360, 1366, 1371, 1374, 1387, 1409, 1424, 1457, 1460, 1461, 1465, 1470, 1477, 1478, 1482, 1492, 1497, 1499, 1500, 1502, 1510, 1519, 1521, 1553, 1645, 2987, 3016, 3022, 3022, 3023, 3023, 3026, 3027, 3028, 3030, 3034, 3039, 3045, 3050, 3074, 3094, 3096, 3098, 3103, 3104, 3104, 3105, 3105, 3108, 3109, 3109, 3116, 3120, 3125, 3268, 3281, 3469
Zero-point energy: 1250 kJ/mol
Entropy at 298.15 K (vibrations below 60 cm^-1 counted as 60): 699.2 J/(mol K)
Rotational constants (GHz): 0.381, 0.181, 0.141